Geometry (computed, isolated molecules, Å, at the energy minimum)

COC(=O)CC(=S)Cl, C4H5ClO2S

13
COC(=O)CC(=S)Cl C4H5ClO2S
C -0.7849 -1.6066 1.2698
H -0.2843 1.9638 -1.2906
O -1.8252 0.5121 0.1060
Cl 1.7097 2.0052 0.7762
H -1.6796 -2.0095 0.8036
H -0.1193 -2.4024 1.5810
O -0.0380 -0.8331 0.3210
H 0.1443 0.4508 -2.1170
S 2.8834 0.5791 -1.5012
C 1.5916 1.1243 -0.7242
H -1.0682 -0.9852 2.1147
C -0.6937 0.2214 -0.1731
C 0.1642 0.9801 -1.1661

Rotational constants (GHz): 2.155, 0.900, 0.820

COC(=O)CC(=S)P(C)C, C6H11O2PS

21
COC(=O)CC(=S)P(C)C C6H11O2PS
C 2.0730 -2.4361 -0.9384
C -0.1217 -1.4609 0.5683
C 2.0170 0.2809 -0.1489
C -2.5280 2.6791 -0.0315
H 1.8615 -3.4776 -0.7117
H -0.1504 0.2074 1.9522
C -0.8114 -0.3000 1.2452
H -3.1498 2.2385 -0.8057
H 1.4846 -2.1341 -1.8043
H -3.1086 3.3443 0.5964
H 1.4990 0.4617 -1.0882
S -0.9806 -2.7525 0.0747
H -1.6802 -0.6505 1.8000
C -1.2827 0.7273 0.2399
H 1.7236 1.0384 0.5765
O -2.0329 1.6584 0.8452
H 3.0933 0.3652 -0.2946
P 1.6862 -1.4010 0.5124
O -1.0264 0.7332 -0.9356
H -1.7017 3.2103 -0.4962
H 3.1359 -2.3319 -1.1556

Rotational constants (GHz): 1.548, 0.609, 0.503

COC(=O)CC(=S)c1ccco1, C8H8O3S

20
COC(=O)CC(=S)c1ccco1 C8H8O3S
H -1.6476 2.1738 1.9969
H 2.0138 -1.7460 -0.1924
O -0.6356 -0.8683 -1.4175
C -1.6930 -3.1193 -0.5893
H -1.5505 -3.3229 -1.6472
C -0.2250 3.3183 0.7044
H 1.5483 3.3032 -0.6810
H 1.1188 -1.0888 1.1795
O -0.4814 -2.6154 -0.0137
C 0.8500 2.7829 -0.0508
S 2.9492 0.6078 -1.2862
H -0.5270 4.3473 0.7802
O -0.1819 1.1072 1.0165
H -1.9135 -4.0319 -0.0487
C 1.2438 -1.0344 0.0976
H -2.4950 -2.3961 -0.4706
C -0.8118 2.2599 1.3275
C 1.6557 0.3504 -0.3258
C 0.8416 1.4308 0.1640
C -0.0587 -1.4584 -0.5437

Rotational constants (GHz): 1.130, 0.620, 0.441

COC(=O)CC(C)=S, C5H8O2S

16
COC(=O)CC(C)=S C5H8O2S
H 2.1106 -2.6842 0.7134
C 1.7742 -1.6992 0.4089
C 0.0613 -0.4783 -1.0160
H 1.5210 -1.1067 1.2888
H -0.7038 -0.6443 -1.7710
C 0.5729 -1.7889 -0.4787
C -1.5384 2.4711 0.4635
H 0.8772 0.0758 -1.4878
H -2.3731 2.0074 0.9810
O -0.5903 0.1562 1.2315
H -1.8704 3.3214 -0.1197
S -0.1425 -3.1897 -0.8678
O -0.9686 1.5556 -0.4816
C -0.5217 0.4134 0.0581
H 2.5813 -1.1812 -0.1140
H -0.7896 2.7715 1.1913

Rotational constants (GHz): 3.981, 0.838, 0.784

COC(=O)CC=S, C4H6O2S

13
COC(=O)CC=S C4H6O2S
H 0.6598 2.5579 0.7827
O -0.6026 0.9082 0.7187
H -0.6337 2.6406 -0.4246
H -1.0321 2.7861 1.3100
C -0.1215 -1.3175 0.1587
C 0.5169 -2.1877 -0.8761
C -0.3805 2.3186 0.5818
H 1.5295 -1.9083 -1.1531
H 0.2914 -1.5744 1.1397
C 0.1697 0.1471 -0.0659
H -1.1943 -1.4874 0.2129
S -0.1940 -3.4663 -1.5553
O 0.9914 0.5831 -0.8296

Rotational constants (GHz): 8.166, 0.880, 0.827

COC(=S)CBr, C3H5BrOS

11
COC(=S)CBr C3H5BrOS
Br 1.5610 1.6198 -1.8198
S 0.7113 0.3366 1.8685
C -0.4705 -1.8020 0.2007
H -1.0636 -1.7747 1.1116
H -0.7443 1.9105 -0.9590
H 0.5296 -2.1594 0.4353
O -0.3971 -0.4968 -0.3788
H 0.4638 2.5762 0.1925
C 0.1555 0.4679 0.3443
C 0.1945 1.7428 -0.4407
H -0.9400 -2.4209 -0.5547

Rotational constants (GHz): 3.349, 0.954, 0.809